**Computed conformers (isolated molecules, atoms numbered as in the SMILES, hydrogens last, from a machine-learned potential, ±0.1 kcal/mol)**

C#CCNC(=S)NCOC

{"conformer": "1", "shape": "C2-C3-N4-C5 -178°; C3-N4-C5-S6 2°; N4-C5-N7-C8 -17°; C5-N7-C8-O9 71°; N7-C8-O9-C10 66°; hydrogen bond N4-H···O9 2.13 Å", "energy_above_the_lowest_kcal_per_mol": 0.00}
{"conformer": "2", "shape": "C2-C3-N4-C5 177°; C3-N4-C5-S6 -3°; N4-C5-N7-C8 15°; C5-N7-C8-O9 -74°; N7-C8-O9-C10 177°; hydrogen bond N4-H···O9 2.14 Å", "energy_above_the_lowest_kcal_per_mol": 1.80}
{"conformer": "3", "shape": "C2-C3-N4-C5 -76°; C3-N4-C5-S6 -164°; N4-C5-N7-C8 -178°; C5-N7-C8-O9 110°; N7-C8-O9-C10 -72°", "energy_above_the_lowest_kcal_per_mol": 2.92}
{"conformer": "4", "shape": "C2-C3-N4-C5 75°; C3-N4-C5-S6 165°; N4-C5-N7-C8 -176°; C5-N7-C8-O9 -176°; N7-C8-O9-C10 -177°", "energy_above_the_lowest_kcal_per_mol": 5.01}

C#CCNC(=S)NN

{"conformer": "1", "shape": "C2-C3-N4-C5 -179°; C3-N4-C5-S6 2°; N4-C5-N7-N8 -13°; C5-N7-N8-H14 134°", "energy_above_the_lowest_kcal_per_mol": 0.00}
{"conformer": "2", "shape": "C2-C3-N4-C5 180°; C3-N4-C5-S6 -5°; N4-C5-N7-N8 170°; C5-N7-N8-H14 81°", "energy_above_the_lowest_kcal_per_mol": 1.86}
{"conformer": "3", "shape": "C2-C3-N4-C5 72°; C3-N4-C5-S6 171°; N4-C5-N7-N8 -173°; C5-N7-N8-H14 28°", "energy_above_the_lowest_kcal_per_mol": 1.98}
{"conformer": "4", "shape": "C2-C3-N4-C5 87°; C3-N4-C5-S6 14°; N4-C5-N7-N8 -169°; C5-N7-N8-H14 -77°", "energy_above_the_lowest_kcal_per_mol": 2.64}

C#CCNC(=S)NN(C)C

{"conformer": "1", "shape": "C2-C3-N4-C5 172°; C3-N4-C5-S6 -3°; N4-C5-N7-N8 18°; C5-N7-N8-C9 -144°", "energy_above_the_lowest_kcal_per_mol": 0.00}
{"conformer": "2", "shape": "C2-C3-N4-C5 -178°; C3-N4-C5-S6 -2°; N4-C5-N7-N8 18°; C5-N7-N8-C9 95°", "energy_above_the_lowest_kcal_per_mol": 0.01}
{"conformer": "3", "shape": "C2-C3-N4-C5 108°; C3-N4-C5-S6 7°; N4-C5-N7-N8 21°; C5-N7-N8-C9 92°", "energy_above_the_lowest_kcal_per_mol": 0.67}
{"conformer": "4", "shape": "C2-C3-N4-C5 107°; C3-N4-C5-S6 160°; N4-C5-N7-N8 -35°; C5-N7-N8-C9 157°", "energy_above_the_lowest_kcal_per_mol": 6.23}
{"conformer": "5", "shape": "C2-C3-N4-C5 -175°; C3-N4-C5-S6 2°; N4-C5-N7-N8 -4°; C5-N7-N8-C9 72°", "energy_above_the_lowest_kcal_per_mol": 7.13}

C#CCNC(=S)NOC(F)(F)F

{"conformer": "1", "shape": "C2-C3-N4-C5 178°; C3-N4-C5-S6 -1°; N4-C5-N7-O8 27°; C5-N7-O8-C9 -126°; N7-O8-C9-F10 63°", "energy_above_the_lowest_kcal_per_mol": 0.00}
{"conformer": "2", "shape": "C2-C3-N4-C5 -93°; C3-N4-C5-S6 -4°; N4-C5-N7-O8 -27°; C5-N7-O8-C9 126°; N7-O8-C9-F10 -61°", "energy_above_the_lowest_kcal_per_mol": 1.03}
{"conformer": "3", "shape": "C2-C3-N4-C5 96°; C3-N4-C5-S6 6°; N4-C5-N7-O8 -27°; C5-N7-O8-C9 125°; N7-O8-C9-F10 59°", "energy_above_the_lowest_kcal_per_mol": 1.10}
{"conformer": "4", "shape": "C2-C3-N4-C5 176°; C3-N4-C5-S6 2°; N4-C5-N7-O8 27°; C5-N7-O8-C9 87°; N7-O8-C9-F10 -61°", "energy_above_the_lowest_kcal_per_mol": 2.70}

C#CCNC(=S)NS(C)(=O)=O

{"conformer": "1", "shape": "C2-C3-N4-C5 172°; C3-N4-C5-S6 -1°; N4-C5-N7-S8 26°; C5-N7-S8-C9 65°; hydrogen bond N4-H···O10 1.98 Å", "energy_above_the_lowest_kcal_per_mol": 0.00}
{"conformer": "2", "shape": "C2-C3-N4-C5 85°; C3-N4-C5-S6 9°; N4-C5-N7-S8 39°; C5-N7-S8-C9 58°; hydrogen bond N4-H···O10 1.97 Å", "energy_above_the_lowest_kcal_per_mol": 0.41}
{"conformer": "3", "shape": "C2-C3-N4-C5 -177°; C3-N4-C5-S6 1°; N4-C5-N7-S8 156°; C5-N7-S8-C9 77°", "energy_above_the_lowest_kcal_per_mol": 5.88}
{"conformer": "4", "shape": "C2-C3-N4-C5 -126°; C3-N4-C5-S6 160°; N4-C5-N7-S8 -71°; C5-N7-S8-C9 -56°", "energy_above_the_lowest_kcal_per_mol": 6.01}

C#CCNC(=S)N[N+](=O)[O-]

{"conformer": "1", "shape": "C2-C3-N4-C5 -180°; C3-N4-C5-S6 0°; N4-C5-N7-N8 2°; C5-N7-N8-O9 178°; hydrogen bond N4-H···O10 1.90 Å", "energy_above_the_lowest_kcal_per_mol": 0.00}
{"conformer": "2", "shape": "C2-C3-N4-C5 86°; C3-N4-C5-S6 5°; N4-C5-N7-N8 16°; C5-N7-N8-O9 167°; hydrogen bond N4-H···O10 1.88 Å", "energy_above_the_lowest_kcal_per_mol": 0.99}
{"conformer": "3", "shape": "C2-C3-N4-C5 -134°; C3-N4-C5-S6 166°; N4-C5-N7-N8 -68°; C5-N7-N8-O9 29°", "energy_above_the_lowest_kcal_per_mol": 6.05}